Calculated positions (nm), relaxed molecules. Atoms in the order of the SMILES, hydrogens last

CP(C)[C@@H]1O[C@@H]1C(=O)O

Bonds of each atom but hydrogen, with their lengths:
C1: P2 0.1836, H10 0.1090, H11 0.1091, H12 0.1089
P2: C1 0.1836, C3 0.1835, C4 0.1835
C3: P2 0.1835, H13 0.1089, H14 0.1089, H15 0.1091
C4: P2 0.1835, O5 0.1445, C6 0.1471, H16 0.1089
O5: C4 0.1445, C6 0.1423
C6: C4 0.1471, O5 0.1423, C7 0.1504, H17 0.1082
C7: C6 0.1504, O8 0.1199, O9 0.1335
O8: C7 0.1199
O9: C7 0.1335, H18 0.0970

Double bond: C7=O8

C1: at (0.0451, 0.0522, 0.1849)
P2: at (0.0712, -0.0612, 0.0429)
C3: at (0.0082, -0.2178, 0.1149)
C4: at (-0.0799, -0.0132, -0.0495)
O5: at (-0.0824, -0.0385, -0.1917)
C6: at (-0.0801, 0.0967, -0.1473)
C7: at (0.0451, 0.1745, -0.1771)
O8: at (0.0575, 0.2891, -0.1441)
O9: at (0.1392, 0.1071, -0.2436)
H10: at (0.0625, 0.1548, 0.1526)
H11: at (-0.0553, 0.0441, 0.2267)
H12: at (0.1176, 0.0284, 0.2626)
H13: at (0.0803, -0.2545, 0.1878)
H14: at (-0.0011, -0.2927, 0.0364)
H15: at (-0.0883, -0.2048, 0.1640)
H16: at (-0.1756, -0.0339, -0.0019)
H17: at (-0.1713, 0.1531, -0.1620)
H18: at (0.1070, 0.0164, -0.2556)

C#CC/N=C/[S@@](C)=O

Bonds of each atom but hydrogen, with their lengths:
C1: C2 0.1204, H9 0.1061
C2: C1 0.1204, C3 0.1461
C3: C2 0.1461, N4 0.1463, H10 0.1090, H11 0.1095
N4: C3 0.1463, C5 0.1259
C5: N4 0.1259, S6 0.1806, H12 0.1096
S6: C5 0.1806, C7 0.1797, O8 0.1480
C7: S6 0.1797, H13 0.1088, H14 0.1087, H15 0.1086
O8: S6 0.1480

Double bonds: N4=C5, S6=O8
Triple bond: C1#C2

N4=C5 E: C3 and S6 on opposite sides

C1: at (0.2927, -0.1468, 0.0656)
C2: at (0.1932, -0.1538, -0.0019)
C3: at (0.0725, -0.1602, -0.0840)
N4: at (-0.0341, -0.0802, -0.0237)
C5: at (-0.0759, 0.0182, -0.0902)
S6: at (-0.2109, 0.1217, -0.0294)
C7: at (-0.1362, 0.1545, 0.1307)
O8: at (-0.2047, 0.2458, -0.1098)
H9: at (0.3804, -0.1410, 0.1251)
H10: at (0.0376, -0.2634, -0.0883)
H11: at (0.0954, -0.1276, -0.1860)
H12: at (-0.0413, 0.0499, -0.1892)
H13: at (-0.0444, 0.2106, 0.1148)
H14: at (-0.1164, 0.0591, 0.1789)
H15: at (-0.2079, 0.2132, 0.1874)

C=C[C@@H](CC(=O)O)C[C@H](C=C)C(C)=O

Bonds of each atom but hydrogen, with their lengths:
C1: C2 0.1333, H15 0.1080, H16 0.1082
C2: C1 0.1333, C3 0.1503, H17 0.1085
C3: C2 0.1503, C4 0.1520, C8 0.1537, H18 0.1094
C4: C3 0.1520, C5 0.1504, H19 0.1092, H20 0.1092
C5: C4 0.1504, O6 0.1204, O7 0.1348
O6: C5 0.1204
O7: C5 0.1348, H21 0.0966
C8: C3 0.1537, C9 0.1536, H22 0.1092, H23 0.1092
C9: C8 0.1536, C10 0.1501, C12 0.1527, H24 0.1090
C10: C9 0.1501, C11 0.1333, H25 0.1086
C11: C10 0.1333, H26 0.1082, H27 0.1079
C12: C9 0.1527, C13 0.1506, O14 0.1213
C13: C12 0.1506, H28 0.1091, H29 0.1084, H30 0.1091
O14: C12 0.1213

Double bonds: C1=C2, C5=O6, C10=C11, C12=O14

C3 [C@@H]: H18, C4, C8 clockwise seen from C2
C9 [C@H]: H24, C10, C12 anticlockwise seen from C8

C1: at (-0.1640, 0.1978, 0.2218)
C2: at (-0.1391, 0.0867, 0.1525)
C3: at (-0.0860, 0.0797, 0.0121)
C4: at (-0.0925, 0.2130, -0.0607)
C5: at (-0.0723, 0.1997, -0.2091)
O6: at (-0.0676, 0.0968, -0.2715)
O7: at (-0.0617, 0.3203, -0.2683)
C8: at (0.0579, 0.0257, 0.0108)
C9: at (0.0733, -0.1150, 0.0705)
C10: at (0.2138, -0.1646, 0.0523)
C11: at (0.2896, -0.2107, 0.1518)
C12: at (-0.0283, -0.2102, 0.0079)
C13: at (-0.0158, -0.2405, -0.1391)
O14: at (-0.1177, -0.2567, 0.0754)
H15: at (-0.2009, 0.1922, 0.3231)
H16: at (-0.1489, 0.2967, 0.1806)
H17: at (-0.1567, -0.0094, 0.1996)
H18: at (-0.1489, 0.0094, -0.0434)
H19: at (-0.0187, 0.2839, -0.0226)
H20: at (-0.1900, 0.2603, -0.0469)
H21: at (-0.0522, 0.3034, -0.3629)
H22: at (0.0944, 0.0244, -0.0921)
H23: at (0.1218, 0.0938, 0.0674)
H24: at (0.0501, -0.1132, 0.1770)
H25: at (0.2544, -0.1607, -0.0483)
H26: at (0.2519, -0.2153, 0.2531)
H27: at (0.3905, -0.2448, 0.1344)
H28: at (0.0813, -0.2855, -0.1601)
H29: at (-0.0949, -0.3085, -0.1686)
H30: at (-0.0227, -0.1483, -0.1971)

CC(=O)Oc1ccc(CC#N)cc1

Bonds of each atom but hydrogen, with their lengths:
C1: C2 0.1498, H14 0.1086, H15 0.1083, H16 0.1089
C2: C1 0.1498, O3 0.1197, O4 0.1365
O3: C2 0.1197
O4: C2 0.1365, C5 0.1393
C5: O4 0.1393, C6 0.1386, C13 0.1382
C6: C5 0.1386, C7 0.1387, H17 0.1080
C7: C6 0.1387, C8 0.1393, H18 0.1083
C8: C7 0.1393, C9 0.1510, C12 0.1391
C9: C8 0.1510, C10 0.1467, H19 0.1089, H20 0.1090
C10: C9 0.1467, N11 0.1156
N11: C10 0.1156
C12: C8 0.1391, C13 0.1390, H21 0.1082
C13: C5 0.1382, C12 0.1390, H22 0.1080

Double bond: C2=O3
Triple bond: C10#N11
Aromatic bonds: C5:C6, C5:C13, C6:C7, C7:C8, C8:C12, C12:C13

C1: at (0.3339, 0.2697, 0.0840)
C2: at (0.2543, 0.1453, 0.0591)
O3: at (0.2962, 0.0332, 0.0556)
O4: at (0.1229, 0.1769, 0.0402)
C5: at (0.0369, 0.0700, 0.0163)
C6: at (0.0129, 0.0305, -0.1144)
C7: at (-0.0774, -0.0720, -0.1383)
C8: at (-0.1430, -0.1348, -0.0327)
C9: at (-0.2416, -0.2460, -0.0596)
C10: at (-0.3681, -0.1955, -0.1140)
N11: at (-0.4672, -0.1549, -0.1574)
C12: at (-0.1174, -0.0933, 0.0976)
C13: at (-0.0272, 0.0094, 0.1227)
H14: at (0.3170, 0.3410, 0.0038)
H15: at (0.4390, 0.2444, 0.0911)
H16: at (0.3002, 0.3159, 0.1767)
H17: at (0.0645, 0.0798, -0.1954)
H18: at (-0.0973, -0.1030, -0.2401)
H19: at (-0.2634, -0.3008, 0.0320)
H20: at (-0.2005, -0.3173, -0.1311)
H21: at (-0.1683, -0.1410, 0.1803)
H22: at (-0.0065, 0.0423, 0.2235)